Computed positions (Å), relaxed molecules. Atoms in the order of the SMILES, hydrogens last

atom,x (Å),y (Å),z (Å)
O1,-1.790,1.851,-1.541
C2,-1.925,0.691,-1.835
O3,-2.786,0.267,-2.782
C4,-1.196,-0.442,-1.226
C5,-0.256,-0.226,-0.299
C6,0.484,-1.331,0.316
N7,1.387,-1.216,1.198
B8,1.920,0.002,1.765
O9,2.760,0.772,1.022
O10,1.657,0.351,3.060
H11,-3.219,1.057,-3.129
H12,-1.446,-1.439,-1.563
H13,-0.026,0.789,0.003
H14,0.210,-2.329,-0.034
H15,3.129,1.491,1.539
H16,1.097,-0.286,3.505

Bonds of each atom but hydrogen, with their lengths:
O1: C2 1.204
C2: O1 1.204, O3 1.348, C4 1.479
O3: C2 1.348, H11 0.965
C4: C2 1.479, C5 1.338, H12 1.082
C5: C4 1.338, C6 1.465, H13 1.084
C6: C5 1.465, N7 1.268, H14 1.093
N7: C6 1.268, B8 1.445
B8: N7 1.445, O9 1.360, O10 1.367
O9: B8 1.360, H15 0.959
O10: B8 1.367, H16 0.958

Double bonds: O1=C2, C4=C5, C6=N7

SMILES: O=C(O)/C=C/C=N\B(O)O


atom,x (Å),y (Å),z (Å)
C1,-1.800,-1.230,1.457
C2,-1.141,-1.722,0.407
C3,0.290,-2.166,0.437
C4,1.207,-1.437,-0.548
C5,1.483,0.027,-0.253
Cl6,2.280,0.169,1.385
N7,0.331,0.851,-0.327
C8,0.424,2.160,-0.735
C9,-0.866,2.935,-0.660
O10,1.453,2.633,-1.171
H11,-1.312,-1.112,2.417
H12,-2.840,-0.945,1.388
H13,-1.661,-1.824,-0.541
H14,0.324,-3.228,0.184
H15,0.687,-2.064,1.447
H16,2.168,-1.948,-0.574
H17,0.786,-1.482,-1.555
H18,2.219,0.438,-0.934
H19,-0.495,0.547,0.159
H20,-1.369,2.870,-1.624
H21,-1.537,2.553,0.108
H22,-0.634,3.977,-0.465

Bonds of each atom but hydrogen, with their lengths:
C1: C2 1.334, H11 1.083, H12 1.081
C2: C1 1.334, C3 1.499, H13 1.086
C3: C2 1.499, C4 1.531, H14 1.092, H15 1.090
C4: C3 1.531, C5 1.519, H16 1.089, H17 1.092
C5: C4 1.519, Cl6 1.827, N7 1.418, H18 1.084
Cl6: C5 1.827
N7: C5 1.418, C8 1.374, H19 1.005
C8: N7 1.374, C9 1.507, O10 1.214
C9: C8 1.507, H20 1.089, H21 1.089, H22 1.085
O10: C8 1.214

Double bonds: C1=C2, C8=O10

SMILES: C=CCC[C@H](Cl)NC(C)=O


atom,x (Å),y (Å),z (Å)
C1,-1.775,-2.351,-1.447
O2,-0.537,-2.139,-2.109
C3,0.556,-2.374,-1.291
O4,0.675,-1.450,-0.226
C5,1.069,-0.177,-0.549
N6,1.215,0.316,-1.706
C7,1.292,0.645,0.686
C8,0.261,1.770,0.821
C9,0.566,2.612,2.052
C10,-1.156,1.211,0.882
H11,-1.917,-1.634,-0.638
H12,-2.553,-2.220,-2.190
H13,-1.824,-3.364,-1.041
H14,1.440,-2.326,-1.926
H15,0.483,-3.345,-0.799
H16,0.945,-0.325,-2.446
H17,1.248,-0.004,1.561
H18,2.291,1.076,0.629
H19,0.350,2.394,-0.069
H20,1.573,3.026,2.009
H21,-0.138,3.438,2.140
H22,0.488,2.009,2.959
H23,-1.884,2.014,0.994
H24,-1.402,0.661,-0.026
H25,-1.264,0.535,1.731

Bonds of each atom but hydrogen, with their lengths:
C1: O2 1.420, H11 1.090, H12 1.084, H13 1.092
O2: C1 1.420, C3 1.385
C3: O2 1.385, O4 1.415, H14 1.089, H15 1.091
O4: C3 1.415, C5 1.371
C5: O4 1.371, N6 1.266, C7 1.500
N6: C5 1.266, H16 1.016
C7: C5 1.500, C8 1.532, H17 1.090, H18 1.090
C8: C7 1.532, C9 1.522, C10 1.524, H19 1.091
C9: C8 1.522, H20 1.090, H21 1.089, H22 1.092
C10: C8 1.524, H23 1.090, H24 1.090, H25 1.091

Double bond: C5=N6

SMILES: COCOC(=N)CC(C)C


atom,x (Å),y (Å),z (Å)
S1,3.013,0.375,0.438
C2,1.462,0.605,-0.004
C3,0.497,1.367,0.876
C4,-0.660,0.509,1.298
C5,-1.981,0.657,0.977
C6,-2.805,-0.366,1.526
C7,-2.087,-1.273,2.248
S8,-0.417,-0.893,2.267
C9,0.879,0.093,-1.254
C10,1.344,-1.245,-1.798
C11,1.745,-0.002,-2.498
H12,1.034,1.763,1.735
H13,0.095,2.208,0.303
H14,-2.347,1.474,0.373
H15,-3.873,-0.422,1.392
H16,-2.449,-2.141,2.775
H17,-0.165,0.329,-1.405
H18,2.096,-1.741,-1.201
H19,0.587,-1.873,-2.241
H20,2.765,0.331,-2.372
H21,1.268,0.243,-3.435

Bonds of each atom but hydrogen, with their lengths:
S1: C2 1.629
C2: S1 1.629, C3 1.512, C9 1.471
C3: C2 1.512, C4 1.501, H12 1.088, H13 1.094
C4: C3 1.501, C5 1.367, S8 1.722
C5: C4 1.367, C6 1.424, H14 1.080
C6: C5 1.424, C7 1.364, H15 1.078
C7: C6 1.364, S8 1.713, H16 1.078
S8: C4 1.722, C7 1.713
C9: C2 1.471, C10 1.517, C11 1.519, H17 1.081
C10: C9 1.517, C11 1.482, H18 1.081, H19 1.079
C11: C9 1.519, C10 1.482, H20 1.080, H21 1.080

Double bond: S1=C2
Aromatic bonds: C4:C5, C4:S8, C5:C6, C6:C7, C7:S8

SMILES: S=C(Cc1cccs1)C1CC1


atom,x (Å),y (Å),z (Å)
C1,-3.242,-0.463,-0.677
C2,-2.876,-0.201,-1.930
C3,-1.494,-0.406,-2.496
C4,-0.578,-1.179,-1.602
C5,0.401,-0.676,-0.830
C6,0.743,0.731,-0.719
C7,1.695,1.248,0.077
C8,2.573,0.492,1.031
C9,2.087,0.737,2.452
C10,0.898,-0.073,2.899
O11,2.622,1.554,3.166
H12,-2.541,-0.860,0.046
H13,-4.254,-0.280,-0.346
H14,-3.608,0.201,-2.621
H15,-1.591,-0.939,-3.446
H16,-1.072,0.568,-2.749
H17,-0.746,-2.249,-1.566
H18,0.973,-1.376,-0.234
H19,0.174,1.426,-1.323
H20,1.832,2.323,0.078
H21,2.559,-0.576,0.819
H22,3.597,0.855,0.967
H23,1.204,-1.114,3.019
H24,0.117,-0.048,2.140
H25,0.524,0.305,3.844

Bonds of each atom but hydrogen, with their lengths:
C1: C2 1.331, H12 1.082, H13 1.080
C2: C1 1.331, C3 1.507, H14 1.084
C3: C2 1.507, C4 1.495, H15 1.094, H16 1.091
C4: C3 1.495, C5 1.344, H17 1.084
C5: C4 1.344, C6 1.452, H18 1.083
C6: C5 1.452, C7 1.344, H19 1.082
C7: C6 1.344, C8 1.501, H20 1.084
C8: C7 1.501, C9 1.522, H21 1.089, H22 1.088
C9: C8 1.522, C10 1.507, O11 1.210
C10: C9 1.507, H23 1.092, H24 1.089, H25 1.084
O11: C9 1.210

Double bonds: C1=C2, C4=C5, C6=C7, C9=O11

SMILES: C=CC/C=C\C=C/CC(C)=O


atom,x (Å),y (Å),z (Å)
O1,-3.658,-1.061,0.349
C2,-2.650,-0.617,0.823
O3,-2.298,-0.746,2.110
C4,-1.576,0.116,0.033
N5,-2.181,0.686,-1.114
C6,-1.362,1.441,-1.962
F7,-0.622,0.679,-2.822
F8,-2.133,2.222,-2.752
O9,-0.589,-0.875,-0.266
C10,0.707,-0.592,0.106
C11,1.030,-0.194,1.400
C12,2.362,0.048,1.721
C13,3.360,-0.121,0.769
C14,3.023,-0.534,-0.516
C15,1.696,-0.766,-0.855
H16,-2.981,-1.280,2.537
H17,-1.124,0.899,0.642
H18,-2.805,0.054,-1.598
H19,-0.671,2.062,-1.394
H20,0.257,-0.103,2.148
H21,2.618,0.354,2.726
H22,4.393,0.063,1.027
H23,3.794,-0.667,-1.262
H24,1.409,-1.071,-1.850

Bonds of each atom but hydrogen, with their lengths:
O1: C2 1.199
C2: O1 1.199, O3 1.340, C4 1.521
O3: C2 1.340, H16 0.966
C4: C2 1.521, N5 1.417, O9 1.430, H17 1.090
N5: C4 1.417, C6 1.400, H18 1.011
C6: N5 1.400, F7 1.367, F8 1.352, H19 1.089
F7: C6 1.367
F8: C6 1.352
O9: C4 1.430, C10 1.378
C10: O9 1.378, C11 1.392, C15 1.390
C11: C10 1.392, C12 1.391, H20 1.079
C12: C11 1.391, C13 1.390, H21 1.081
C13: C12 1.390, C14 1.391, H22 1.081
C14: C13 1.391, C15 1.389, H23 1.081
C15: C10 1.390, C14 1.389, H24 1.080

Double bond: O1=C2
Aromatic bonds: C10:C11, C10:C15, C11:C12, C12:C13, C13:C14, C14:C15

SMILES: O=C(O)[C@H](NC(F)F)Oc1ccccc1